Computed bond dissociation enthalpy by substituent (gas phase, 298.15 K, ±2 kJ/mol)

substituent      molecule                        product                                  bond dissociation enthalpy (kJ/mol)
amino            NN1CCOC(C(F)(F)F)C1             NN1C[CH]OC(C(F)(F)F)C1 + [H]             410
methyl           CN1CCOC(C(F)(F)F)C1             CN1C[CH]OC(C(F)(F)F)C1 + [H]             410
fluoro           FN1CCOC(C(F)(F)F)C1             FN1C[CH]OC(C(F)(F)F)C1 + [H]             410
methoxycarbonyl  COC(=O)N1CCOC(C(F)(F)F)C1       COC(=O)N1C[CH]OC(C(F)(F)F)C1 + [H]       411
nitro            O=[N+]([O-])N1CCOC(C(F)(F)F)C1  O=[N+]([O-])N1C[CH]OC(C(F)(F)F)C1 + [H]  411
vinyl            C=CN1CCOC(C(F)(F)F)C1           C=CN1C[CH]OC(C(F)(F)F)C1 + [H]           409
acetyl           CC(=O)N1CCOC(C(F)(F)F)C1        CC(=O)N1C[CH]OC(C(F)(F)F)C1 + [H]        410
carboxy          O=C(O)N1CCOC(C(F)(F)F)C1        O=C(O)N1C[CH]OC(C(F)(F)F)C1 + [H]        411
phenyl           FC(F)(F)C1CN(c2ccccc2)CCO1      FC(F)(F)C1CN(c2ccccc2)C[CH]O1 + [H]      410
aminomethyl      NCN1CCOC(C(F)(F)F)C1            NCN1C[CH]OC(C(F)(F)F)C1 + [H]            409
acetoxy          CC(=O)ON1CCOC(C(F)(F)F)C1       CC(=O)ON1C[CH]OC(C(F)(F)F)C1 + [H]       408
methylthio       CSN1CCOC(C(F)(F)F)C1            CSN1C[CH]OC(C(F)(F)F)C1 + [H]            411
hydroxymethyl    OCN1CCOC(C(F)(F)F)C1            OCN1C[CH]OC(C(F)(F)F)C1 + [H]            410
dimethylamino    CN(C)N1CCOC(C(F)(F)F)C1         CN(C)N1C[CH]OC(C(F)(F)F)C1 + [H]         410
H                FC(F)(F)C1CNCCO1                FC(F)(F)C1CNC[CH]O1 + [H]                409
carbamoyl        NC(=O)N1CCOC(C(F)(F)F)C1        NC(=O)N1C[CH]OC(C(F)(F)F)C1 + [H]        409
trifluoromethyl  FC(F)(F)C1CN(C(F)(F)F)CCO1      FC(F)(F)C1CN(C(F)(F)F)C[CH]O1 + [H]      412
chloro           FC(F)(F)C1CN(Cl)CCO1            FC(F)(F)C1CN(Cl)C[CH]O1 + [H]            406
acetamido        CC(=O)NN1CCOC(C(F)(F)F)C1       CC(=O)NN1C[CH]OC(C(F)(F)F)C1 + [H]       409
isopropyl        CC(C)N1CCOC(C(F)(F)F)C1         CC(C)N1C[CH]OC(C(F)(F)F)C1 + [H]         410
cyclopropyl      FC(F)(F)C1CN(C2CC2)CCO1         FC(F)(F)C1CN(C2CC2)C[CH]O1 + [H]         410
bromo            FC(F)(F)C1CN(Br)CCO1            FC(F)(F)C1CN(Br)C[CH]O1 + [H]            410
methoxy          CON1CCOC(C(F)(F)F)C1            CON1C[CH]OC(C(F)(F)F)C1 + [H]            410
ethyl            CCN1CCOC(C(F)(F)F)C1            CCN1C[CH]OC(C(F)(F)F)C1 + [H]            409
mercapto         FC(F)(F)C1CN(S)CCO1             FC(F)(F)C1CN(S)C[CH]O1 + [H]             410
formyl           O=CN1CCOC(C(F)(F)F)C1           O=CN1C[CH]OC(C(F)(F)F)C1 + [H]           411
methylsulfonyl   CS(=O)(=O)N1CCOC(C(F)(F)F)C1    CS(=O)(=O)N1C[CH]OC(C(F)(F)F)C1 + [H]    413
benzyl           FC(F)(F)C1CN(Cc2ccccc2)CCO1     FC(F)(F)C1CN(Cc2ccccc2)C[CH]O1 + [H]     401
hydroxy          ON1CCOC(C(F)(F)F)C1             ON1C[CH]OC(C(F)(F)F)C1 + [H]             406
ethynyl          C#CN1CCOC(C(F)(F)F)C1           C#CN1C[CH]OC(C(F)(F)F)C1 + [H]           411
tert-butyl       CC(C)(C)N1CCOC(C(F)(F)F)C1      CC(C)(C)N1C[CH]OC(C(F)(F)F)C1 + [H]      409
cyano            N#CN1CCOC(C(F)(F)F)C1           N#CN1C[CH]OC(C(F)(F)F)C1 + [H]           412

substituent      molecule                            product                                     bond dissociation enthalpy (kJ/mol)
carboxy          C[Si](C)(C)CC(=O)C(O)C(=O)O         C[Si](C)(C)CC(=O)C([O])C(=O)O + [H]         462
methylsulfonyl   C[Si](C)(C)CC(=O)C(O)S(C)(=O)=O     C[Si](C)(C)CC(=O)C([O])S(C)(=O)=O + [H]     453
4-fluorophenyl   C[Si](C)(C)CC(=O)C(O)c1ccc(F)cc1    C[Si](C)(C)CC(=O)C([O])c1ccc(F)cc1 + [H]    441
4-methoxyphenyl  COc1ccc(C(O)C(=O)C[Si](C)(C)C)cc1   COc1ccc(C([O])C(=O)C[Si](C)(C)C)cc1 + [H]   445
4-cyanophenyl    C[Si](C)(C)CC(=O)C(O)c1ccc(C#N)cc1  C[Si](C)(C)CC(=O)C([O])c1ccc(C#N)cc1 + [H]  443
H                C[Si](C)(C)CC(=O)CO                 C[Si](C)(C)CC(=O)C[O] + [H]                 450

substituent      molecule                      product                            bond dissociation enthalpy (kJ/mol)
acetamido        CC(=O)NCOC(=O)C(N)N(C)C       CC(=O)NC[O] + CN(C)C(N)[C]=O       423
tert-butyl       CN(C)C(N)C(=O)OCC(C)(C)C      CN(C)C(N)[C]=O + CC(C)(C)C[O]      416
methoxy          COCOC(=O)C(N)N(C)C            COC[O] + CN(C)C(N)[C]=O            401
H                COC(=O)C(N)N(C)C              C[O] + CN(C)C(N)[C]=O              417
fluoro           CN(C)C(N)C(=O)OCF             CN(C)C(N)[C]=O + [O]CF             393
acetyl           CC(=O)COC(=O)C(N)N(C)C        CC(=O)C[O] + CN(C)C(N)[C]=O        409
trifluoromethyl  CN(C)C(N)C(=O)OCC(F)(F)F      CN(C)C(N)[C]=O + [O]CC(F)(F)F      416
cyclopropyl      CN(C)C(N)C(=O)OCC1CC1         CN(C)C(N)[C]=O + [O]CC1CC1         416
aminomethyl      CN(C)C(N)C(=O)OCCN            CN(C)C(N)[C]=O + NCC[O]            413
formyl           CN(C)C(N)C(=O)OCC=O           CN(C)C(N)[C]=O + [O]CC=O           419
bromo            CN(C)C(N)C(=O)OCBr            CN(C)C(N)[C]=O + [O]CBr            398
cyano            CN(C)C(N)C(=O)OCC#N           CN(C)C(N)[C]=O + N#CC[O]           414
methylthio       CSCOC(=O)C(N)N(C)C            CSC[O] + CN(C)C(N)[C]=O            402
mercapto         CN(C)C(N)C(=O)OCS             CN(C)C(N)[C]=O + [O]CS             411
acetoxy          CC(=O)OCOC(=O)C(N)N(C)C       CC(=O)OC[O] + CN(C)C(N)[C]=O       400
methoxycarbonyl  COC(=O)COC(=O)C(N)N(C)C       COC(=O)C[O] + CN(C)C(N)[C]=O       427
amino            CN(C)C(N)C(=O)OCN             CN(C)C(N)[C]=O + NC[O]             419
ethyl            CCCOC(=O)C(N)N(C)C            CCC[O] + CN(C)C(N)[C]=O            418
nitro            CN(C)C(N)C(=O)OC[N+](=O)[O-]  CN(C)C(N)[C]=O + [O]C[N+](=O)[O-]  407
dimethylamino    CN(C)COC(=O)C(N)N(C)C         CN(C)C[O] + CN(C)C(N)[C]=O         416
vinyl            C=CCOC(=O)C(N)N(C)C           C=CC[O] + CN(C)C(N)[C]=O           417
carboxy          CN(C)C(N)C(=O)OCC(=O)O        CN(C)C(N)[C]=O + [O]CC(=O)O        423
methyl           CCOC(=O)C(N)N(C)C             CC[O] + CN(C)C(N)[C]=O             417
benzyl           CN(C)C(N)C(=O)OCCc1ccccc1     CN(C)C(N)[C]=O + [O]CCc1ccccc1     416
hydroxy          CN(C)C(N)C(=O)OCO             CN(C)C(N)[C]=O + [O]CO             411
hydroxymethyl    CN(C)C(N)C(=O)OCCO            CN(C)C(N)[C]=O + [O]CCO            416
methylsulfonyl   CN(C)C(N)C(=O)OCS(C)(=O)=O    CN(C)C(N)[C]=O + CS(=O)(=O)C[O]    417
chloro           CN(C)C(N)C(=O)OCCl            CN(C)C(N)[C]=O + [O]CCl            403
phenyl           CN(C)C(N)C(=O)OCc1ccccc1      CN(C)C(N)[C]=O + [O]Cc1ccccc1      420
ethynyl          C#CCOC(=O)C(N)N(C)C           C#CC[O] + CN(C)C(N)[C]=O           416
carbamoyl        CN(C)C(N)C(=O)OCC(N)=O        CN(C)C(N)[C]=O + NC(=O)C[O]        407
isopropyl        CC(C)COC(=O)C(N)N(C)C         CC(C)C[O] + CN(C)C(N)[C]=O         416